Conformers, calculated (gas phase, atoms numbered as in the SMILES, hydrogens last, ±0.1 kcal/mol)

C=CCC[C@@H](O)c1ccc(C(F)(F)F)cc1

conformer: shape | energy above the lowest (kcal/mol)
1: C1-C2-C3-C4 -116°; C2-C3-C4-C5 67°; C3-C4-C5-O6 63°; C4-C5-O6-H25 -176°; C4-C5-C7-C8 92° | 0.00
2: C1-C2-C3-C4 121°; C2-C3-C4-C5 -68°; C3-C4-C5-O6 69°; C4-C5-O6-H25 -54°; C4-C5-C7-C8 79° | 0.23
3: C1-C2-C3-C4 -118°; C2-C3-C4-C5 -175°; C3-C4-C5-O6 62°; C4-C5-O6-H25 -180°; C4-C5-C7-C8 -79° | 0.51
4: C1-C2-C3-C4 111°; C2-C3-C4-C5 60°; C3-C4-C5-O6 56°; C4-C5-O6-H25 179°; C4-C5-C7-C8 94° | 0.76
5: C1-C2-C3-C4 118°; C2-C3-C4-C5 175°; C3-C4-C5-O6 -62°; C4-C5-O6-H25 -176°; C4-C5-C7-C8 82° | 0.82

C=CCC[C@@H](O)c1ccc(OC)cc1

1: C1-C2-C3-C4 124°; C2-C3-C4-C5 -63°; C3-C4-C5-O6 177°; C4-C5-O6-H23 174°; C4-C5-C7-C8 -66° | 0.00
2: C1-C2-C3-C4 -116°; C2-C3-C4-C5 66°; C3-C4-C5-O6 60°; C4-C5-O6-H23 176°; C4-C5-C7-C8 105° | 0.26
3: C1-C2-C3-C4 119°; C2-C3-C4-C5 180°; C3-C4-C5-O6 175°; C4-C5-O6-H23 173°; C4-C5-C7-C8 -68° | 0.60
4: C1-C2-C3-C4 118°; C2-C3-C4-C5 179°; C3-C4-C5-O6 60°; C4-C5-O6-H23 174°; C4-C5-C7-C8 -71° | 0.68
5: C1-C2-C3-C4 118°; C2-C3-C4-C5 178°; C3-C4-C5-O6 61°; C4-C5-O6-H23 174°; C4-C5-C7-C8 -76° | 0.72

CC#C[C@@H](O)CC(F)(F)F

1: C3-C4-O5-H15 -41°; C3-C4-C6-C7 72°; C4-C6-C7-F8 56° | 0.00
2: C3-C4-O5-H15 -49°; C3-C4-C6-C7 167°; C4-C6-C7-F8 -174° | 0.36
3: C3-C4-O5-H15 -178°; C3-C4-C6-C7 166°; C4-C6-C7-F8 176° | 0.36
4: C3-C4-O5-H15 54°; C3-C4-C6-C7 -54°; C4-C6-C7-F8 -44° | 0.55
5: C3-C4-O5-H15 -33°; C3-C4-C6-C7 -47°; C4-C6-C7-F8 74° | 1.90

CC#C[C@@H](O)C[C@@H]1CO1

1: C3-C4-O5-H14 -47°; C3-C4-C6-C7 63°; C4-C6-C7-C8 143° | 0.00
2: C3-C4-O5-H14 162°; C3-C4-C6-C7 169°; C4-C6-C7-C8 132°; hydrogen bond O5-H···O9 2.03 Å | 0.21
3: C3-C4-O5-H14 -45°; C3-C4-C6-C7 -58°; C4-C6-C7-C8 -94° | 0.60
4: C3-C4-O5-H14 -42°; C3-C4-C6-C7 165°; C4-C6-C7-C8 22° | 0.77
5: C3-C4-O5-H14 -43°; C3-C4-C6-C7 65°; C4-C6-C7-C8 -95° | 0.84

CC#C[C@@H](O)C[C@H]1CO1

1: C3-C4-O5-H14 79°; C3-C4-C6-C7 -56°; C4-C6-C7-C8 -132°; hydrogen bond O5-H···O9 2.07 Å | 0.00
2: C3-C4-O5-H14 -50°; C3-C4-C6-C7 176°; C4-C6-C7-C8 -143° | 0.51
3: C3-C4-O5-H14 41°; C3-C4-C6-C7 175°; C4-C6-C7-C8 -144° | 1.04
4: C3-C4-O5-H14 -47°; C3-C4-C6-C7 -60°; C4-C6-C7-C8 95° | 1.22
5: C3-C4-O5-H14 -44°; C3-C4-C6-C7 176°; C4-C6-C7-C8 95° | 1.40

CC#C[C@@H](O)CCCO

1: C3-C4-O5-H14 -41°; C3-C4-C6-C7 -47°; C4-C6-C7-C8 -55°; C6-C7-C8-O9 -52°; C7-C8-O9-H21 77°; hydrogen bond O9-H···O5 2.06 Å | 0.00
2: C3-C4-O5-H14 -42°; C3-C4-C6-C7 165°; C4-C6-C7-C8 56°; C6-C7-C8-O9 51°; C7-C8-O9-H21 -77°; hydrogen bond O9-H···O5 2.07 Å | 0.59
3: C3-C4-O5-H14 -160°; C3-C4-C6-C7 -172°; C4-C6-C7-C8 -55°; C6-C7-C8-O9 76°; C7-C8-O9-H21 -178°; hydrogen bond O5-H···O9 2.03 Å | 1.53
4: C3-C4-O5-H14 99°; C3-C4-C6-C7 -45°; C4-C6-C7-C8 -48°; C6-C7-C8-O9 -49°; C7-C8-O9-H21 -57°; hydrogen bond O5-H···O9 1.91 Å | 1.91
5: C3-C4-O5-H14 -42°; C3-C4-C6-C7 64°; C4-C6-C7-C8 178°; C6-C7-C8-O9 66°; C7-C8-O9-H21 -65° | 2.22